**Bond dissociation enthalpies (calculated, gas phase, 298.15 K, ±2 kJ/mol)**

CC(C)(C)N1CCC(C(N)=O)CC1=O

bond: radicals formed, bond dissociation enthalpy (kJ/mol)
- C-C: [CH3] (methyl radical) + C[C](C)N1CCC(C(N)=O)CC1=O, 345.0
- C-C: CC(C)(C)N1CC[CH]CC1=O + N[C]=O, 358.9
- C-N: C[C](C)C (tert-butyl radical) + NC(=O)C1CC[N]C(=O)C1, 360.6
- C-H: CC(C)(C)N1[CH]CC(C(N)=O)CC1=O + [H] (hydrogen atom), 379.2
- C-H: CC(C)(C)N1CC[C](C(N)=O)CC1=O + [H] (hydrogen atom), 387.2
- C-H: CC(C)(C)N1CCC(C(N)=O)[CH]C1=O + [H] (hydrogen atom), 392.0
- C-N: CC(C)(C)N1CCC([C]=O)CC1=O + [NH2] (amino radical), 419.0
- C-H: CC(C)(C)N1C[CH]C(C(N)=O)CC1=O + [H] (hydrogen atom), 419.0
- C-H: [CH2]C(C)(C)N1CCC(C(N)=O)CC1=O + [H] (hydrogen atom), 424.6
- N-H: CC(C)(C)N1CCC(C([NH])=O)CC1=O + [H] (hydrogen atom), 473.2

C[Si](C)(C)CC(=O)C(=O)CC(N)=O

- C-C: C[Si](C)(C)C[C]=O + NC(=O)C[C]=O, 318.2
- C-C: [CH2]C(=O)C(=O)C[Si](C)(C)C + N[C]=O, 340.3
- C-C: C[Si](C)(C)CC(=O)[C]=O + [CH2]C(N)=O, 342.8
- C-C: [CH2][Si](C)(C)C + NC(=O)CC(=O)[C]=O, 361.1
- C-Si: C[Si](C)C + [CH2]C(=O)C(=O)CC(N)=O, 376.0
- C-H: C[Si](C)(C)CC(=O)C(=O)[CH]C(N)=O + [H] (hydrogen atom), 382.9
- C-Si: [CH3] (methyl radical) + C[Si](C)CC(=O)C(=O)CC(N)=O, 386.0
- C-H: C[Si](C)(C)[CH]C(=O)C(=O)CC(N)=O + [H] (hydrogen atom), 401.4
- C-N: C[Si](C)(C)CC(=O)C(=O)C[C]=O + [NH2] (amino radical), 420.6
- C-H: [CH2][Si](C)(C)CC(=O)C(=O)CC(N)=O + [H] (hydrogen atom), 424.8
- N-H: C[Si](C)(C)CC(=O)C(=O)CC([NH])=O + [H] (hydrogen atom), 473.1